## Electron affinities of radicals, computed (gas phase, 298.15 K, from a machine-learned potential, ±2 kJ/mol)

radical: anion; electron affinity (kJ/mol)
O=C([CH]S)NCF: O=C([CH-]S)NCF; 191.7
O=C(C[S])NCF: O=C(C[S-])NCF; 272.6
O=C(CS)[N]CF: O=C(CS)[N-]CF; 330.5
C=CC1(C)C[N]C(C#CO)CSC1Cl: C=CC1(C)C[N-]C(C#CO)CSC1Cl; 160.5
C=CC1(C)CNC(C#C[O])CSC1Cl: C=CC1(C)CNC(C#C[O-])CSC1Cl; 269.4
[NH]C(=O)C1COC(Cc2ccccc2)C1: [NH-]C(=O)C1COC(Cc2ccccc2)C1; 311.6
NC(=O)[C]1COC(Cc2ccccc2)C1: NC(=O)[C-]1COC(Cc2ccccc2)C1; 168.7